## Enthalpies of isomers (calculated, gas phase, 298.15 K, ±0.9 kJ/mol)

### C6H10N2O2

isomer	relative enthalpy (kJ/mol)
N#CCC/C(CCO)=N/O	4.0
N#CCC/C(CCO)=N\O	0.0

### C5H7NO5

isomer	relative enthalpy (kJ/mol)
O=C(C/C=C\C[N+](=O)[O-])OO	4.3
O=C(C/C=C/C[N+](=O)[O-])OO	0.0